Enthalpies of isomers of C8H13N7O3Si, computed (gas phase, 298.15 K, from a machine-learned potential, ±1.2 kJ/mol)

isomer	enthalpy above the lowest of these (kJ/mol)
COC[Si@](CC(N)=O)(c1nn[nH]n1)[C@@H](C#N)C(N)=O	0.0
COC[Si@](CC(N)=O)(c1nn[nH]n1)[C@H](C#N)C(N)=O	15.2